**Tautomeric equilibria (calculated, isolated molecules, 298.15 K, machine-learned potential, ±0.6 kcal/mol)**

tautomer A: tautomer B; ΔH (A to B) (kcal/mol); ΔG (A to B) (kcal/mol); B at equilibrium (%)
- NC(=O)c1cc(-c2ccccc2)n[nH]1: NC(=O)c1cc(-c2ccccc2)[nH]n1; -0.6; -0.1; 52
- NC(O)=C1C=C(c2ccccc2)N=N1: NC(=O)c1cc(-c2ccccc2)[nH]n1; -25.3; -25.9; >99
- N=C(O)C1C=C(c2ccccc2)N=N1: NC(=O)c1cc(-c2ccccc2)[nH]n1; -42.4; -42.8; >99
- NC(=O)C1C=C(c2ccccc2)N=N1: NC(=O)c1cc(-c2ccccc2)[nH]n1; -28.5; -28.8; >99
- CCCOC(O)C(C)=O: CCCOC(=O)C(C)O; -13.5; -13.0; >99
- CCCOC(O)=C(C)O: CCCOC(=O)C(C)O; -26.6; -26.3; >99
- C=C(O)C(O)OCCC: CCCOC(=O)C(C)O; -25.1; -25.5; >99
- O=Cc1cccc(N=C(O)CCl)c1: O=Cc1cccc(NC(=O)CCl)c1; -13.5; -13.8; >99
- O=Cc1cccc(NC(O)=CCl)c1: O=Cc1cccc(NC(=O)CCl)c1; -23.3; -23.4; >99
- C=C(O)Nc1nc(C(=O)O)cc([N+](=O)[O-])n1: CC(=O)Nc1nc(C(=O)O)cc([N+](=O)[O-])n1; -18.3; -18.7; >99
- CC(O)=Nc1nc(C(=O)O)cc([N+](=O)[O-])n1: CC(=O)Nc1nc(C(=O)O)cc([N+](=O)[O-])n1; -9.1; -9.0; >99
- CC(=O)N=c1nc([N+](=O)[O-])cc(C(=O)O)[nH]1: CC(=O)Nc1nc(C(=O)O)cc([N+](=O)[O-])n1; -13.4; -13.1; >99
- C=C(O)N=c1nc(C(=O)O)cc([N+](=O)[O-])[nH]1: CC(=O)Nc1nc(C(=O)O)cc([N+](=O)[O-])n1; -35.0; -35.4; >99
- OC(O)=CC=C=CCOc1ccccc1: O=C(O)CC=C=CCOc1ccccc1; -18.3; -18.4; >99
- O=C1C=CC(CO)=CC1C1CC1: OCc1ccc(O)c(C2CC2)c1; -20.4; -20.0; >99